Bond dissociation enthalpies, calculated (gas phase, 298.15 K, ±2 kJ/mol):

NC1C=COC=C1:

bond,radicals formed,bond dissociation enthalpy (kJ/mol)
C-N,amino radical ([NH2]) + [CH]1C=COC=C1,261
N-H,[NH]C1C=COC=C1 + hydrogen atom ([H]),426
C-H,N[C]1C=COC=C1 + hydrogen atom ([H]),309
C-H,NC1[C]=COC=C1 + hydrogen atom ([H]),474
C-H,NC1C=[C]OC=C1 + hydrogen atom ([H]),473

C[Si](C)(C)CC(=O)CCC#N:

bond,radicals formed,bond dissociation enthalpy (kJ/mol)
C-Si,methyl radical ([CH3]) + C[Si](C)CC(=O)CCC#N,388
C-Si,C[Si](C)C + [CH2]C(=O)CCC#N,373
C-C,[CH2][Si](C)(C)C + N#CCC[C]=O,364
C-C,C[Si](C)(C)C[C]=O + [CH2]CC#N,357
C-C,[CH2]C(=O)C[Si](C)(C)C + [CH2]C#N,330
C-C,[CH2]CC(=O)C[Si](C)(C)C + [C]#N,508
C-H,[CH2][Si](C)(C)CC(=O)CCC#N + hydrogen atom ([H]),424
C-H,C[Si](C)(C)[CH]C(=O)CCC#N + hydrogen atom ([H]),399
C-H,C[Si](C)(C)CC(=O)[CH]CC#N + hydrogen atom ([H]),396
C-H,C[Si](C)(C)CC(=O)C[CH]C#N + hydrogen atom ([H]),391

CSc1ccnc(F)c1:

bond,radicals formed,bond dissociation enthalpy (kJ/mol)
C-S,methyl radical ([CH3]) + Fc1cc([S])ccn1,303
C-S,C[S] + Fc1c[c]ccn1,367
C-F,CSc1c[c]ncc1 + fluorine atom ([F]),528
C-H,[CH2]Sc1ccnc(F)c1 + hydrogen atom ([H]),398
C-H,CSc1[c]cnc(F)c1 + hydrogen atom ([H]),480
C-H,CSc1c[c]nc(F)c1 + hydrogen atom ([H]),455
C-H,CSc1[c]c(F)ncc1 + hydrogen atom ([H]),479